## Computed conformers (gas phase, atoms numbered as in the SMILES, hydrogens last, machine-learned potential, ±0.1 kcal/mol)

### NS(=O)(=O)[C@@H]1CCCc2ccncc21

| conformer | shape | relative energy (kcal/mol) |
| --- | --- | --- |
| 1 | H15-N1-S2-O3 136°; N1-S2-C5-C6 -169° | 0.00 |
| 2 | H15-N1-S2-O3 113°; N1-S2-C5-C6 80° | 0.63 |
| 3 | H15-N1-S2-O3 128°; N1-S2-C5-C6 -59° | 0.87 |
| 4 | H15-N1-S2-O3 -142°; N1-S2-C5-C6 71° | 1.00 |
| 5 | H15-N1-S2-O3 141°; N1-S2-C5-C6 -175° | 1.06 |

### NS(=O)(=O)[C@@H]1CCCc2occc21

| conformer | shape | relative energy (kcal/mol) |
| --- | --- | --- |
| 1 | H14-N1-S2-O3 -15°; N1-S2-C5-C6 66° | 0.00 |
| 2 | H14-N1-S2-O3 -126°; N1-S2-C5-C6 -63° | 0.69 |
| 3 | H14-N1-S2-O3 -54°; N1-S2-C5-C6 76° | 1.38 |
| 4 | H14-N1-S2-O3 3°; N1-S2-C5-C6 -175° | 1.51 |

### NS(=O)(=O)[C@@H]1CCN1

| conformer | shape | relative energy (kcal/mol) |
| --- | --- | --- |
| 1 | H9-N1-S2-O3 -140°; N1-S2-C5-C6 165° | 0.00 |
| 2 | H9-N1-S2-O3 169°; N1-S2-C5-C6 56° | 0.21 |
| 3 | H9-N1-S2-O3 109°; N1-S2-C5-C6 50° | 0.33 |
| 4 | H9-N1-S2-O3 10°; N1-S2-C5-C6 157° | 0.86 |

### NS(=O)(=O)[C@@H]1CCN[C@@H]2CCCC[C@@H]12

| conformer | shape | relative energy (kcal/mol) |
| --- | --- | --- |
| 1 | H15-N1-S2-O3 -135°; N1-S2-C5-C6 -49°; S2 on C5 equatorial; C10 on C9 equatorial; C13 on C14 equatorial; N8 on C9 equatorial; C5 on C14 equatorial | 0.00 |
| 2 | H15-N1-S2-O3 -5°; N1-S2-C5-C6 75°; S2 on C5 equatorial; C10 on C9 equatorial; C13 on C14 equatorial; N8 on C9 equatorial; C5 on C14 equatorial | 0.23 |
| 3 | H15-N1-S2-O3 -133°; N1-S2-C5-C6 -174° | 4.68 |
| 4 | H15-N1-S2-O3 -126°; N1-S2-C5-C6 -61° | 5.04 |
| 5 | H15-N1-S2-O3 1°; N1-S2-C5-C6 -64° | 5.62 |